Bond dissociation enthalpy by substituent (calculated, gas phase, 298.15 K, ±2 kJ/mol):

{"substituent": "isopropyl", "molecule": "CC(C)CNc1cccc(C(C)C)c1", "product": "CC(C)C[NH] + CC(C)c1c[c]ccc1", "bond_dissociation_enthalpy_kj_per_mol": 418.1}
{"substituent": "acetoxy", "molecule": "CC(=O)OCNc1cccc(C(C)C)c1", "product": "CC(=O)OC[NH] + CC(C)c1c[c]ccc1", "bond_dissociation_enthalpy_kj_per_mol": 436.1}
{"substituent": "tert-butyl", "molecule": "CC(C)c1cccc(NCC(C)(C)C)c1", "product": "CC(C)c1c[c]ccc1 + CC(C)(C)C[NH]", "bond_dissociation_enthalpy_kj_per_mol": 415.0}
{"substituent": "carboxy", "molecule": "CC(C)c1cccc(NCC(=O)O)c1", "product": "CC(C)c1c[c]ccc1 + [NH]CC(=O)O", "bond_dissociation_enthalpy_kj_per_mol": 421.1}
{"substituent": "acetamido", "molecule": "CC(=O)NCNc1cccc(C(C)C)c1", "product": "CC(=O)NC[NH] + CC(C)c1c[c]ccc1", "bond_dissociation_enthalpy_kj_per_mol": 427.7}
{"substituent": "chloro", "molecule": "CC(C)c1cccc(NCCl)c1", "product": "CC(C)c1c[c]ccc1 + [NH]CCl", "bond_dissociation_enthalpy_kj_per_mol": 430.5}
{"substituent": "methylsulfonyl", "molecule": "CC(C)c1cccc(NCS(C)(=O)=O)c1", "product": "CC(C)c1c[c]ccc1 + CS(=O)(=O)C[NH]", "bond_dissociation_enthalpy_kj_per_mol": 426.7}
{"substituent": "dimethylamino", "molecule": "CC(C)c1cccc(NCN(C)C)c1", "product": "CC(C)c1c[c]ccc1 + CN(C)C[NH]", "bond_dissociation_enthalpy_kj_per_mol": 422.9}
{"substituent": "methoxy", "molecule": "COCNc1cccc(C(C)C)c1", "product": "COC[NH] + CC(C)c1c[c]ccc1", "bond_dissociation_enthalpy_kj_per_mol": 425.3}
{"substituent": "cyclopropyl", "molecule": "CC(C)c1cccc(NCC2CC2)c1", "product": "CC(C)c1c[c]ccc1 + [NH]CC1CC1", "bond_dissociation_enthalpy_kj_per_mol": 420.8}
{"substituent": "amino", "molecule": "CC(C)c1cccc(NCN)c1", "product": "CC(C)c1c[c]ccc1 + [NH]CN", "bond_dissociation_enthalpy_kj_per_mol": 418.8}
{"substituent": "hydroxy", "molecule": "CC(C)c1cccc(NCO)c1", "product": "CC(C)c1c[c]ccc1 + [NH]CO", "bond_dissociation_enthalpy_kj_per_mol": 422.7}